Calculated electron affinities of radicals (gas phase, 298.15 K, ±0.02 eV)

| radical | anion | electron affinity (eV) |
| --- | --- | --- |
| [NH]CC1COOC1 | [NH-]CC1COOC1 | 1.183 |
| NC(=O)[C]1COOC1 | NC(=O)[C-]1COOC1 | 1.860 |
| [NH]C(=O)C1COOC1 | [NH-]C(=O)C1COOC1 | 3.274 |